Calculated conformers (isolated molecules, atoms numbered as in the SMILES, hydrogens last, ±0.1 kcal/mol)

CCO[C@@H]1C[C@H](C)C[C@@H]2CCN[C@H](F)C[C@H]21

conformer: shape | energy above the lowest (kcal/mol)
- 1: C1-C2-O3-C4 -179°; C2-O3-C4-C5 -83°; O3 on C4 equatorial; C7 on C6 equatorial; C10 on C9 equatorial; C15 on C16 equatorial | 0.00
- 2: C1-C2-O3-C4 -167°; C2-O3-C4-C5 -70°; O3 on C4 equatorial; C7 on C6 equatorial; C10 on C9 equatorial; C15 on C16 equatorial | 0.46
- 3: C1-C2-O3-C4 -179°; C2-O3-C4-C5 68°; O3 on C4 equatorial; C7 on C6 equatorial; C10 on C9 equatorial; C15 on C16 equatorial | 0.48
- 4: C1-C2-O3-C4 -83°; C2-O3-C4-C5 -87°; O3 on C4 equatorial; C7 on C6 equatorial; C10 on C9 equatorial; C15 on C16 equatorial | 1.27

CCO[C@@H]1C[C@@H](C)N[C@@H]1C(C)C

- 1: C1-C2-O3-C4 179°; C2-O3-C4-C5 -85°; N8-C9-C10-C11 59° | 0.00
- 2: C1-C2-O3-C4 -84°; C2-O3-C4-C5 -83°; N8-C9-C10-C11 58° | 1.32
- 3: C1-C2-O3-C4 177°; C2-O3-C4-C5 48°; N8-C9-C10-C11 58° | 1.90
- 4: C1-C2-O3-C4 -176°; C2-O3-C4-C5 -71°; N8-C9-C10-C11 -57° | 2.25
- 5: C1-C2-O3-C4 179°; C2-O3-C4-C5 -85°; N8-C9-C10-C11 -177° | 2.34

CCO[C@@H]1C[C@H](C)N[C@@H]1C(C)C

- 1: C1-C2-O3-C4 177°; C2-O3-C4-C5 -82°; N8-C9-C10-C11 -174° | 0.00
- 2: C1-C2-O3-C4 -177°; C2-O3-C4-C5 -74°; N8-C9-C10-C11 55° | 0.86
- 3: C1-C2-O3-C4 70°; C2-O3-C4-C5 -101°; N8-C9-C10-C11 -176° | 2.00
- 4: C1-C2-O3-C4 -177°; C2-O3-C4-C5 -79°; N8-C9-C10-C11 -47° | 2.14

CCO[C@@H]1C[C@@H](/C=N/O)CC[C@@H]1C(=O)N[C@H]1COC[C@@](C)(F)C1

- 1: C1-C2-O3-C4 -173°; C2-O3-C4-C5 -73°; C5-C6-C7-N8 130°; C7-N8-O9-H34 -180°; C11-C12-C13-O14 22°; hydrogen bond N15-H···O3 1.91 Å | 0.00
- 2: C1-C2-O3-C4 -180°; C2-O3-C4-C5 -79°; C5-C6-C7-N8 129°; C7-N8-O9-H34 -179°; C11-C12-C13-O14 -38° | 0.59
- 3: C1-C2-O3-C4 -179°; C2-O3-C4-C5 -80°; C5-C6-C7-N8 130°; C7-N8-O9-H34 -179°; C11-C12-C13-O14 9°; hydrogen bond N15-H···O3 1.92 Å | 1.48
- 4: C1-C2-O3-C4 180°; C2-O3-C4-C5 -83°; C5-C6-C7-N8 135°; C7-N8-O9-H34 177°; C11-C12-C13-O14 99°; hydrogen bond N15-H···O3 2.01 Å | 2.67
- 5: C1-C2-O3-C4 178°; C2-O3-C4-C5 -84°; C5-C6-C7-N8 3°; C7-N8-O9-H34 -178°; C11-C12-C13-O14 99°; hydrogen bond N15-H···O3 1.99 Å | 3.85

CCO[C@@H]1C[C@@H](/C=N/O)CC[C@H]1C(=O)N[C@H]1COC[C@@](C)(F)C1

- 1: C1-C2-O3-C4 -176°; C2-O3-C4-C5 -77°; C5-C6-C7-N8 120°; C7-N8-O9-H34 180°; C11-C12-C13-O14 145°; O3 on C4 axial; C7 on C6 equatorial; C13 on C12 axial; N15 on C16 equatorial; C21 on C20 axial; F22 on C20 equatorial | 0.00
- 2: C1-C2-O3-C4 83°; C2-O3-C4-C5 -150°; C5-C6-C7-N8 120°; C7-N8-O9-H34 -180°; C11-C12-C13-O14 167°; O3 on C4 axial; C7 on C6 equatorial; C13 on C12 axial; N15 on C16 equatorial; C21 on C20 axial; F22 on C20 equatorial | 0.48
- 3: C1-C2-O3-C4 83°; C2-O3-C4-C5 -149°; C5-C6-C7-N8 118°; C7-N8-O9-H34 -180°; C11-C12-C13-O14 170°; O3 on C4 axial; C7 on C6 equatorial; C13 on C12 axial; N15 on C16 equatorial; C21 on C20 axial; F22 on C20 equatorial | 0.55
- 4: C1-C2-O3-C4 83°; C2-O3-C4-C5 -147°; C5-C6-C7-N8 -120°; C7-N8-O9-H34 -179°; C11-C12-C13-O14 119°; O3 on C4 axial; C7 on C6 equatorial; C13 on C12 axial; N15 on C16 equatorial; C21 on C20 axial; F22 on C20 equatorial | 1.30
- 5: C1-C2-O3-C4 -79°; C2-O3-C4-C5 -91°; C5-C6-C7-N8 84°; C7-N8-O9-H34 172°; C11-C12-C13-O14 -92°; hydrogen bond N15-H···N8 2.19 Å | 1.95

CCO[C@@H]1C[C@@H](/C=N\O)CC[C@H]1C(=O)N[C@H]1COC[C@](C)(F)C1

- 1: C1-C2-O3-C4 -169°; C2-O3-C4-C5 -61°; C5-C6-C7-N8 -81°; C7-N8-O9-H34 -178°; C11-C12-C13-O14 81°; O3 on C4 axial; C7 on C6 equatorial; C13 on C12 axial; N15 on C16 axial; C21 on C20 axial; F22 on C20 equatorial | 0.00
- 2: C1-C2-O3-C4 -171°; C2-O3-C4-C5 -79°; C5-C6-C7-N8 -76°; C7-N8-O9-H34 -178°; C11-C12-C13-O14 34°; O3 on C4 equatorial; C7 on C6 axial; C13 on C12 equatorial; N15 on C16 equatorial; C21 on C20 equatorial; F22 on C20 axial | 0.16
- 3: C1-C2-O3-C4 176°; C2-O3-C4-C5 64°; C5-C6-C7-N8 -75°; C7-N8-O9-H34 -178°; C11-C12-C13-O14 -43°; O3 on C4 equatorial; C7 on C6 axial; C13 on C12 equatorial; N15 on C16 equatorial; C21 on C20 equatorial; F22 on C20 axial; hydrogen bond N15-H···O3 1.90 Å | 1.02
- 4: C1-C2-O3-C4 82°; C2-O3-C4-C5 -152°; C5-C6-C7-N8 -156°; C7-N8-O9-H34 178°; C11-C12-C13-O14 178°; O3 on C4 axial; C7 on C6 equatorial; C13 on C12 axial; N15 on C16 axial; C21 on C20 axial; F22 on C20 equatorial | 2.08
- 5: C1-C2-O3-C4 -83°; C2-O3-C4-C5 -88°; C5-C6-C7-N8 -157°; C7-N8-O9-H34 178°; C11-C12-C13-O14 172°; O3 on C4 axial; C7 on C6 equatorial; C13 on C12 axial; N15 on C16 axial; C21 on C20 axial; F22 on C20 equatorial | 2.36